Vibrations, calculated (isolated molecules, harmonic)

**C#CCOC(=O)CN, C5H7NO2**

Harmonic vibrations (cm^-1): 38, 65, 108, 140, 220, 223, 313, 314, 389, 536, 577, 647, 687, 705, 888, 922, 945, 996, 1020, 1040, 1161, 1193, 1230, 1268, 1385, 1396, 1417, 1471, 1502, 1682, 1800, 2191, 3066, 3073, 3110, 3117, 3464, 3514, 3591
Zero-point energy: 3.187 eV
Entropy at 298.15 K (vibrations below 60 cm^-1 counted as 60): 393.3 J/(mol K)
Rotational constants (GHz): 7.465, 0.890, 0.806

**C#CCOC(=O)CNC(C)=O, C7H9NO3**

Harmonic vibrations (cm^-1): 23, 39, 51, 74, 76, 113, 172, 222, 244, 287, 305, 364, 453, 470, 561, 612, 624, 639, 647, 691, 713, 882, 952, 994, 1011, 1024, 1034, 1057, 1062, 1182, 1229, 1246, 1275, 1312, 1386, 1406, 1428, 1482, 1485, 1491, 1501, 1554, 1742, 1804, 2186, 3056, 3060, 3091, 3092, 3145, 3150, 3150, 3463, 3639
Zero-point energy: 4.212 eV
Entropy at 298.15 K (vibrations below 60 cm^-1 counted as 60): 468.1 J/(mol K)
Rotational constants (GHz): 3.107, 0.426, 0.412